Geometry and vibrations (calculated, isolated molecules, Å, at the energy minimum):

COC(=O)C/C=C\C(N)=O, C6H9NO3:

Harmonic vibrations (cm^-1): 26, 66, 111, 131, 160, 193, 209, 302, 351, 378, 445, 500, 527, 591, 635, 687, 720, 797, 820, 884, 899, 957, 1006, 1037, 1060, 1131, 1186, 1194, 1221, 1261, 1296, 1360, 1370, 1440, 1479, 1491, 1498, 1507, 1654, 1685, 1750, 1771, 3071, 3086, 3144, 3157, 3166, 3187, 3197, 3508, 3685
Zero-point energy: 95.8 kcal/mol
Entropy at 298.15 K (vibrations below 60 cm^-1 counted as 60): 422.2 J/(mol K)
Rotational constants (GHz): 3.531, 0.656, 0.591

19
C6H9NO3
C -0.9497 -1.7047 2.7365
O 0.1582 -1.4147 1.8703
C -0.0211 -0.3628 1.0714
O -1.0273 0.3089 1.0726
C 1.1525 -0.1282 0.1511
C 0.8167 -0.6001 -1.2384
C 0.3503 0.1429 -2.2463
C 0.1031 1.6152 -2.2691
N -0.4162 2.1761 -1.1484
O 0.3749 2.2583 -3.2693
H -0.6438 -2.5668 3.3168
H -1.1519 -0.8548 3.3816
H -1.8350 -1.9276 2.1477
H 1.3614 0.9393 0.1539
H 2.0159 -0.6694 0.5290
H 0.9841 -1.6537 -1.4257
H 0.2035 -0.3197 -3.2127
H -0.8130 1.6141 -0.4087
H -0.6624 3.1478 -1.2121

C=CC(C)(C)CCO, C7H14O:

Harmonic vibrations (cm^-1): 64, 90, 118, 188, 253, 261, 284, 297, 312, 336, 376, 398, 459, 543, 701, 751, 801, 922, 934, 950, 961, 1006, 1032, 1041, 1071, 1073, 1084, 1188, 1223, 1244, 1264, 1308, 1327, 1349, 1351, 1400, 1417, 1456, 1461, 1488, 1496, 1501, 1508, 1524, 1536, 1688, 3014, 3026, 3031, 3034, 3051, 3083, 3104, 3108, 3112, 3115, 3122, 3154, 3239, 3859
Zero-point energy: 124.5 kcal/mol
Entropy at 298.15 K (vibrations below 60 cm^-1 counted as 60): 404.3 J/(mol K)
Rotational constants (GHz): 2.716, 1.288, 1.112

22
C7H14O
C -1.9735 -0.0313 1.4878
C -1.0310 -0.6946 0.8191
C 0.3502 -0.2045 0.4682
C 1.3606 -1.1214 1.1668
C 0.5911 1.2309 0.9241
C 0.5644 -0.3442 -1.0480
C -0.3676 0.4836 -1.9054
O -0.0784 0.1646 -3.2627
H -1.8238 0.9786 1.8432
H -2.9278 -0.4912 1.7004
H -1.2448 -1.7090 0.4907
H 2.3799 -0.8401 0.8980
H 1.2564 -1.0527 2.2495
H 1.2079 -2.1610 0.8749
H -0.1391 1.9233 0.5071
H 1.5839 1.5565 0.6115
H 0.5402 1.3039 2.0106
H 0.4374 -1.3922 -1.3311
H 1.5950 -0.0734 -1.2892
H -1.4079 0.2480 -1.6656
H -0.2109 1.5503 -1.7260
H -0.6622 0.6760 -3.8239

Nc1ccc(C[C@@H](F)Br)cc1, C8H9BrFN:

Harmonic vibrations (cm^-1): 37, 51, 62, 173, 182, 280, 287, 318, 349, 402, 416, 462, 494, 529, 624, 652, 700, 737, 808, 830, 839, 865, 886, 954, 973, 1025, 1035, 1096, 1125, 1145, 1199, 1202, 1235, 1259, 1308, 1340, 1349, 1360, 1393, 1473, 1474, 1561, 1634, 1658, 1676, 3063, 3114, 3132, 3165, 3172, 3183, 3191, 3568, 3670
Zero-point energy: 98.2 kcal/mol
Entropy at 298.15 K (vibrations below 60 cm^-1 counted as 60): 436.0 J/(mol K)
Rotational constants (GHz): 3.019, 0.278, 0.264

20
C8H9BrFN
N 1.6141 -2.1167 -2.3853
C 1.0594 -1.1852 -1.5064
C -0.0315 -0.4051 -1.8913
C -0.6116 0.4810 -0.9937
C -0.1277 0.6167 0.3058
C -0.7802 1.5663 1.2738
C -1.7810 0.8571 2.1563
F -1.1518 -0.0446 2.9620
Br -2.7139 2.1332 3.2946
C 0.9595 -0.1698 0.6850
C 1.5466 -1.0581 -0.2036
H 2.5706 -2.3567 -2.1851
H 1.4885 -1.8946 -3.3586
H -0.4242 -0.4928 -2.8960
H -1.4509 1.0842 -1.3172
H -0.0439 2.0429 1.9216
H -1.3078 2.3530 0.7363
H -2.5554 0.3367 1.6002
H 1.3518 -0.0878 1.6898
H 2.3894 -1.6598 0.1117

CC(C)(C)c1ccc2c(C(C)(C)C)c[nH]c2c1, C16H23N:

Harmonic vibrations (cm^-1): 43, 50, 76, 116, 130, 201, 209, 220, 231, 245, 250, 272, 275, 303, 307, 330, 331, 335, 347, 360, 375, 388, 416, 442, 446, 496, 517, 527, 577, 626, 647, 670, 729, 779, 797, 808, 828, 840, 856, 872, 944, 945, 945, 953, 956, 959, 960, 969, 1033, 1048, 1053, 1054, 1058, 1106, 1128, 1164, 1208, 1240, 1245, 1246, 1252, 1258, 1288, 1314, 1333, 1359, 1375, 1397, 1398, 1399, 1400, 1425, 1428, 1429, 1484, 1486, 1490, 1490, 1491, 1494, 1500, 1507, 1509, 1509, 1512, 1523, 1525, 1542, 1589, 1611, 1673, 3025, 3027, 3027, 3028, 3032, 3032, 3101, 3101, 3102, 3102, 3105, 3107, 3108, 3109, 3116, 3118, 3119, 3122, 3179, 3197, 3199, 3261, 3695
Zero-point energy: 222.3 kcal/mol
Entropy at 298.15 K (vibrations below 60 cm^-1 counted as 60): 541.5 J/(mol K)
Rotational constants (GHz): 1.137, 0.241, 0.217

40
C16H23N
C 3.8046 -2.0604 0.8402
C 3.2532 -0.6735 1.1608
C 4.1898 0.3675 0.5370
C 3.2490 -0.5006 2.6838
C 1.8409 -0.4759 0.6201
C 1.1888 0.7614 0.8363
C -0.0881 1.0193 0.3793
C -0.7813 0.0256 -0.3319
C -2.0832 -0.0728 -0.9487
C -3.1609 0.9803 -0.9930
C -4.3863 0.4604 -1.7410
C -2.6416 2.2269 -1.7174
C -3.5833 1.3540 0.4318
C -2.1448 -1.3280 -1.4922
N -0.9712 -2.0099 -1.2520
C -0.1216 -1.2012 -0.5423
C 1.1696 -1.4662 -0.0789
H 4.8120 -2.1514 1.2469
H 3.1935 -2.8477 1.2827
H 3.8628 -2.2290 -0.2356
H 5.2028 0.2382 0.9218
H 4.2169 0.2583 -0.5475
H 3.8688 1.3828 0.7654
H 4.2571 -0.6374 3.0786
H 2.9054 0.4917 2.9725
H 2.5926 -1.2341 3.1525
H 1.7064 1.5391 1.3810
H -0.5368 1.9829 0.5746
H -4.8044 -0.4192 -1.2500
H -5.1579 1.2304 -1.7666
H -4.1383 0.1985 -2.7704
H -3.4141 2.9976 -1.7419
H -1.7642 2.6404 -1.2225
H -2.3641 1.9839 -2.7433
H -4.3577 2.1227 0.4054
H -3.9797 0.4826 0.9534
H -2.7439 1.7370 1.0102
H -2.9409 -1.8003 -2.0405
H -0.7745 -2.9463 -1.5471
H 1.6244 -2.4274 -0.2712